**Reaction energies (calculated, isolated molecules, 298.15 K, ±0.03 eV)**

reaction: type; ΔH (eV)
- OB(O)c1ccno1 + ClCl → OB(O)c1cc(Cl)no1 + Cl: chlorination of the aromatic ring; -1.124
- OB(O)c1ccno1 + ClCl → OB(O)c1oncc1Cl + Cl: chlorination of the aromatic ring; -1.038
- OB(O)c1ccno1 + O[N+](=O)[O-] → O=[N+]([O-])c1cc(B(O)O)on1 + O: nitration of the aromatic ring with nitric acid; -0.914
- OB(O)c1ccno1 + O[N+](=O)[O-] → O=[N+]([O-])c1cnoc1B(O)O + O: nitration of the aromatic ring with nitric acid; -1.098